# Bond dissociation enthalpies (computed, isolated molecules, 298.15 K, ±0.03 eV)

## O=C(Cc1cccs1)SCOc1ccccc1

{"bond": "C-O", "radicals_formed": "[CH2]SC(=O)Cc1cccs1 + [O]c1ccccc1 (phenoxy radical)", "bond_dissociation_enthalpy_ev": 2.653}
{"bond": "C-C", "radicals_formed": "O=[C]SCOc1ccccc1 + [CH2]c1cccs1", "bond_dissociation_enthalpy_ev": 2.960}
{"bond": "C-S", "radicals_formed": "O=C([S])Cc1cccs1 + [CH2]Oc1ccccc1", "bond_dissociation_enthalpy_ev": 3.190}
{"bond": "C-S", "radicals_formed": "O=[C]Cc1cccs1 + [S]COc1ccccc1", "bond_dissociation_enthalpy_ev": 3.315}
{"bond": "C-H", "radicals_formed": "O=C([CH]c1cccs1)SCOc1ccccc1 + [H] (hydrogen atom)", "bond_dissociation_enthalpy_ev": 3.431}
{"bond": "C-H", "radicals_formed": "O=C(Cc1cccs1)S[CH]Oc1ccccc1 + [H] (hydrogen atom)", "bond_dissociation_enthalpy_ev": 4.133}
{"bond": "C-O", "radicals_formed": "[O]CSC(=O)Cc1cccs1 + [c]1ccccc1 (phenyl radical)", "bond_dissociation_enthalpy_ev": 4.464}
{"bond": "C-C", "radicals_formed": "[CH2]C(=O)SCOc1ccccc1 + [c]1cccs1", "bond_dissociation_enthalpy_ev": 4.495}
{"bond": "C-H", "radicals_formed": "O=C(Cc1cccs1)SCOc1[c]cccc1 + [H] (hydrogen atom)", "bond_dissociation_enthalpy_ev": 4.885}
{"bond": "C-H", "radicals_formed": "O=C(Cc1cccs1)SCOc1c[c]ccc1 + [H] (hydrogen atom)", "bond_dissociation_enthalpy_ev": 4.889}
{"bond": "C-H", "radicals_formed": "O=C(Cc1cccs1)SCOc1cc[c]cc1 + [H] (hydrogen atom)", "bond_dissociation_enthalpy_ev": 4.922}
{"bond": "C-H", "radicals_formed": "O=C(Cc1c[c]cs1)SCOc1ccccc1 + [H] (hydrogen atom)", "bond_dissociation_enthalpy_ev": 5.017}
{"bond": "C-H", "radicals_formed": "O=C(Cc1[c]ccs1)SCOc1ccccc1 + [H] (hydrogen atom)", "bond_dissociation_enthalpy_ev": 5.025}
{"bond": "C-H", "radicals_formed": "O=C(Cc1cc[c]s1)SCOc1ccccc1 + [H] (hydrogen atom)", "bond_dissociation_enthalpy_ev": 5.102}

## O=S(=O)(CC1CC1)NCC1CC1

{"bond": "C-S", "radicals_formed": "O=[S](=O)NCC1CC1 + [CH2]C1CC1", "bond_dissociation_enthalpy_ev": 3.132}
{"bond": "N-S", "radicals_formed": "O=[S](=O)CC1CC1 + [NH]CC1CC1", "bond_dissociation_enthalpy_ev": 3.252}
{"bond": "C-N", "radicals_formed": "[NH]S(=O)(=O)CC1CC1 + [CH2]C1CC1", "bond_dissociation_enthalpy_ev": 3.758}
{"bond": "C-H", "radicals_formed": "O=S(=O)(CC1CC1)N[CH]C1CC1 + [H] (hydrogen atom)", "bond_dissociation_enthalpy_ev": 4.041}
{"bond": "C-C", "radicals_formed": "[CH2]NS(=O)(=O)CC1CC1 + [CH]1CC1", "bond_dissociation_enthalpy_ev": 4.140}
{"bond": "C-H", "radicals_formed": "O=S(=O)([CH]C1CC1)NCC1CC1 + [H] (hydrogen atom)", "bond_dissociation_enthalpy_ev": 4.249}
{"bond": "N-H", "radicals_formed": "O=S(=O)(CC1CC1)[N]CC1CC1 + [H] (hydrogen atom)", "bond_dissociation_enthalpy_ev": 4.362}
{"bond": "C-C", "radicals_formed": "[CH2]S(=O)(=O)NCC1CC1 + [CH]1CC1", "bond_dissociation_enthalpy_ev": 4.414}
{"bond": "C-H", "radicals_formed": "O=S(=O)(CC1CC1)NC[C]1CC1 + [H] (hydrogen atom)", "bond_dissociation_enthalpy_ev": 4.635}
{"bond": "C-H", "radicals_formed": "O=S(=O)(C[C]1CC1)NCC1CC1 + [H] (hydrogen atom)", "bond_dissociation_enthalpy_ev": 4.673}
{"bond": "C-H", "radicals_formed": "O=S(=O)(CC1[CH]C1)NCC1CC1 + [H] (hydrogen atom)", "bond_dissociation_enthalpy_ev": 4.739}
{"bond": "C-H", "radicals_formed": "O=S(=O)(CC1CC1)NCC1[CH]C1 + [H] (hydrogen atom)", "bond_dissociation_enthalpy_ev": 4.739}

## CCc1c[nH]c2cc(OC)ccc12

{"bond": "C-O", "radicals_formed": "CCc1c[nH]c2cc([O])ccc12 + [CH3] (methyl radical)", "bond_dissociation_enthalpy_ev": 2.584}
{"bond": "C-C", "radicals_formed": "[CH3] (methyl radical) + [CH2]c1c[nH]c2cc(OC)ccc12", "bond_dissociation_enthalpy_ev": 3.325}
{"bond": "C-H", "radicals_formed": "C[CH]c1c[nH]c2cc(OC)ccc12 + [H] (hydrogen atom)", "bond_dissociation_enthalpy_ev": 3.761}
{"bond": "N-H", "radicals_formed": "CCC1=C[N]c2cc(OC)ccc21 + [H] (hydrogen atom)", "bond_dissociation_enthalpy_ev": 3.814}
{"bond": "C-H", "radicals_formed": "[CH2]Oc1ccc2c(CC)c[nH]c2c1 + [H] (hydrogen atom)", "bond_dissociation_enthalpy_ev": 4.210}
{"bond": "C-O", "radicals_formed": "CCc1c[nH]c2c[c]ccc12 + C[O] (methoxy radical)", "bond_dissociation_enthalpy_ev": 4.390}
{"bond": "C-H", "radicals_formed": "[CH2]Cc1c[nH]c2cc(OC)ccc12 + [H] (hydrogen atom)", "bond_dissociation_enthalpy_ev": 4.397}
{"bond": "C-C", "radicals_formed": "[CH2]C (ethyl radical) + COc1ccc2[c]c[nH]c2c1", "bond_dissociation_enthalpy_ev": 4.738}
{"bond": "C-H", "radicals_formed": "CCc1c[nH]c2cc(OC)c[c]c12 + [H] (hydrogen atom)", "bond_dissociation_enthalpy_ev": 4.890}
{"bond": "C-H", "radicals_formed": "CCc1c[nH]c2cc(OC)[c]cc12 + [H] (hydrogen atom)", "bond_dissociation_enthalpy_ev": 4.910}
{"bond": "C-H", "radicals_formed": "CCc1c[nH]c2[c]c(OC)ccc12 + [H] (hydrogen atom)", "bond_dissociation_enthalpy_ev": 4.928}
{"bond": "C-H", "radicals_formed": "CCc1[c][nH]c2cc(OC)ccc12 + [H] (hydrogen atom)", "bond_dissociation_enthalpy_ev": 5.167}

## CC(=O)NCC(C(=O)NCCO)C(C)(C)C

{"bond": "C-C", "radicals_formed": "[CH2]NC(C)=O + CC(C)(C)[CH]C(=O)NCCO", "bond_dissociation_enthalpy_ev": 3.441}
{"bond": "C-C", "radicals_formed": "CC(=O)NC[CH]C(=O)NCCO + C[C](C)C (tert-butyl radical)", "bond_dissociation_enthalpy_ev": 3.521}
{"bond": "C-C", "radicals_formed": "[CH2]NC(=O)C(CNC(C)=O)C(C)(C)C + [CH2]O", "bond_dissociation_enthalpy_ev": 3.566}
{"bond": "C-C", "radicals_formed": "C[C](C)C(CNC(C)=O)C(=O)NCCO + [CH3] (methyl radical)", "bond_dissociation_enthalpy_ev": 3.647}
{"bond": "C-C", "radicals_formed": "[CH3] (methyl radical) + CC(C)(C)C(CN[C]=O)C(=O)NCCO", "bond_dissociation_enthalpy_ev": 3.869}
{"bond": "C-C", "radicals_formed": "CC(=O)NC[CH]C(C)(C)C + O=[C]NCCO", "bond_dissociation_enthalpy_ev": 3.936}
{"bond": "C-H", "radicals_formed": "CC(=O)NCC(C(=O)N[CH]CO)C(C)(C)C + [H] (hydrogen atom)", "bond_dissociation_enthalpy_ev": 4.113}
{"bond": "C-H", "radicals_formed": "CC(=O)N[CH]C(C(=O)NCCO)C(C)(C)C + [H] (hydrogen atom)", "bond_dissociation_enthalpy_ev": 4.122}
{"bond": "C-H", "radicals_formed": "CC(=O)NCC(C(=O)NC[CH]O)C(C)(C)C + [H] (hydrogen atom)", "bond_dissociation_enthalpy_ev": 4.152}
{"bond": "C-N", "radicals_formed": "C[C]=O (acetyl radical) + CC(C)(C)C(C[NH])C(=O)NCCO", "bond_dissociation_enthalpy_ev": 4.163}
{"bond": "C-O", "radicals_formed": "[CH2]CNC(=O)C(CNC(C)=O)C(C)(C)C + [OH] (hydroxyl radical)", "bond_dissociation_enthalpy_ev": 4.199}
{"bond": "C-N", "radicals_formed": "CC(=O)NCC([C]=O)C(C)(C)C + [NH]CCO", "bond_dissociation_enthalpy_ev": 4.239}
{"bond": "C-N", "radicals_formed": "CC([NH])=O + [CH2]C(C(=O)NCCO)C(C)(C)C", "bond_dissociation_enthalpy_ev": 4.251}
{"bond": "C-H", "radicals_formed": "CC(=O)NC[C](C(=O)NCCO)C(C)(C)C + [H] (hydrogen atom)", "bond_dissociation_enthalpy_ev": 4.260}
{"bond": "C-H", "radicals_formed": "[CH2]C(=O)NCC(C(=O)NCCO)C(C)(C)C + [H] (hydrogen atom)", "bond_dissociation_enthalpy_ev": 4.265}
{"bond": "C-N", "radicals_formed": "CC(=O)NCC(C([NH])=O)C(C)(C)C + [CH2]CO", "bond_dissociation_enthalpy_ev": 4.309}
{"bond": "C-H", "radicals_formed": "[CH2]C(C)(C)C(CNC(C)=O)C(=O)NCCO + [H] (hydrogen atom)", "bond_dissociation_enthalpy_ev": 4.345}
{"bond": "O-H", "radicals_formed": "CC(=O)NCC(C(=O)NCC[O])C(C)(C)C + [H] (hydrogen atom)", "bond_dissociation_enthalpy_ev": 4.568}
{"bond": "N-H", "radicals_formed": "CC(=O)[N]CC(C(=O)NCCO)C(C)(C)C + [H] (hydrogen atom)", "bond_dissociation_enthalpy_ev": 4.648}
{"bond": "N-H", "radicals_formed": "CC(=O)NCC(C(=O)[N]CCO)C(C)(C)C + [H] (hydrogen atom)", "bond_dissociation_enthalpy_ev": 4.714}